Conformers of CS(=O)(=O)CNC(=O)OCN (calculated, gas phase, atoms numbered as in the SMILES, hydrogens last, machine-learned potential, ±0.004 eV):

conformer  shape                                                                                         energy above the lowest (eV)
1          C1-S2-C5-N6 -68°; S2-C5-N6-C7 95°; C5-N6-C7-O8 8°; N6-C7-O9-C10 -178°; C7-O9-C10-N11 -73°     0.000
2          C1-S2-C5-N6 69°; S2-C5-N6-C7 -95°; C5-N6-C7-O8 -7°; N6-C7-O9-C10 178°; C7-O9-C10-N11 -178°    0.072
3          C1-S2-C5-N6 -63°; S2-C5-N6-C7 96°; C5-N6-C7-O8 -170°; N6-C7-O9-C10 177°; C7-O9-C10-N11 178°   0.182
4          C1-S2-C5-N6 -178°; S2-C5-N6-C7 96°; C5-N6-C7-O8 18°; N6-C7-O9-C10 -178°; C7-O9-C10-N11 -177°  0.203